Computed enthalpies of homolysis (isolated molecules, 298.15 K, some bonds left out, machine-learned potential, ±1.9 kJ/mol)

**O=C1CC(Cl)C(=O)O1**

bond: radicals formed | enthalpy of homolysis (kJ/mol)
- C-H: O=C1[CH]C(Cl)C(=O)O1 + [H] | 400
- C-H: O=C1C[C](Cl)C(=O)O1 + [H] | 371
- C-Cl: O=C1[CH]CC(=O)O1 + [Cl] | 304

**NC(O)C(=O)O**

- C-O: NC(O)[C]=O + [OH] | 467
- O-H: NC([O])C(=O)O + [H] | 461
- N-H: [NH]C(O)C(=O)O + [H] | 431
- C-C: N[CH]O + O=[C]O | 369
- C-O: N[CH]C(=O)O + [OH] | 336
- C-H: N[C](O)C(=O)O + [H] | 328
- C-N: [NH2] + O=C(O)[CH]O | 319

**CC(=O)COC[N+](=O)[O-]**

- C-H: [CH2]C(=O)COC[N+](=O)[O-] + [H] | 404
- C-H: CC(=O)CO[CH][N+](=O)[O-] + [H] | 387
- C-H: CC(=O)[CH]OC[N+](=O)[O-] + [H] | 366
- C-O: CC(=O)C[O] + [CH2][N+](=O)[O-] | 358
- C-C: [CH3] + O=[C]COC[N+](=O)[O-] | 358
- C-C: C[C]=O + [CH2]OC[N+](=O)[O-] | 340
- C-O: [CH2]C(C)=O + [O]C[N+](=O)[O-] | 335
- C-N: [CH2]OCC(C)=O + O=[N+][O-] | 246